## Electron affinities of radicals, computed (gas phase, 298.15 K, machine-learned potential, ±1.9 kJ/mol)

radical	anion	electron affinity (kJ/mol)
CC(=O)C(=O)[CH][SiH3]	CC(=O)C(=O)[CH-][SiH3]	267.5
[O]C1CCCC(C=O)O1	O=CC1CCCC([O-])O1	254.0